**Geometry and vibrations, computed (isolated molecules, Å, at the energy minimum)**

COc1c(C(C)(C)C)ccc(NC(C)=O)c1C(C)=O, C15H21NO3:

40
COc1c(C(C)(C)C)ccc(NC(C)=O)c1C(C)=O C15H21NO3
C 0.353 0.137 2.881
O 0.102 1.015 1.787
C 0.093 0.382 0.564
C 1.127 0.635 -0.344
C 2.214 1.680 -0.088
C 1.565 3.059 0.092
C 3.046 1.337 1.154
C 3.180 1.775 -1.270
C 1.080 -0.103 -1.530
C 0.104 -1.047 -1.808
C -0.931 -1.266 -0.902
N -1.933 -2.210 -1.127
C -2.215 -2.886 -2.287
C -3.337 -3.887 -2.145
O -1.621 -2.734 -3.336
C -0.971 -0.494 0.283
C -2.179 -0.525 1.155
C -2.674 0.748 1.800
O -2.840 -1.547 1.291
H 0.382 0.758 3.772
H 1.310 -0.370 2.753
H -0.432 -0.613 2.988
H 0.882 3.067 0.938
H 2.337 3.810 0.263
H 1.012 3.339 -0.806
H 3.881 2.035 1.235
H 2.459 1.414 2.064
H 3.455 0.328 1.080
H 3.914 2.553 -1.060
H 3.721 0.842 -1.430
H 2.668 2.044 -2.193
H 1.852 0.038 -2.271
H 0.127 -1.605 -2.727
H -2.509 -2.401 -0.320
H -3.967 -3.699 -1.278
H -3.935 -3.866 -3.051
H -2.901 -4.881 -2.051
H -2.308 1.638 1.298
H -3.760 0.711 1.788
H -2.349 0.786 2.839

Harmonic vibrations (cm^-1): 34, 44, 55, 65, 79, 96, 121, 130, 146, 159, 164, 180, 189, 228, 243, 261, 279, 289, 302, 328, 337, 355, 360, 379, 387, 422, 433, 450, 517, 542, 552, 581, 598, 620, 633, 675, 681, 757, 776, 805, 820, 861, 888, 932, 948, 952, 962, 989, 992, 1016, 1031, 1048, 1051, 1056, 1059, 1090, 1120, 1175, 1184, 1214, 1237, 1245, 1255, 1267, 1280, 1304, 1316, 1330, 1393, 1397, 1400, 1406, 1418, 1428, 1466, 1471, 1481, 1486, 1487, 1492, 1498, 1499, 1501, 1503, 1513, 1516, 1524, 1537, 1564, 1630, 1641, 1704, 1759, 3028, 3030, 3031, 3036, 3056, 3060, 3098, 3099, 3101, 3109, 3112, 3134, 3136, 3140, 3146, 3156, 3160, 3169, 3219, 3258, 3541
Zero-point energy: 888 kJ/mol
Entropy at 298.15 K (vibrations below 60 cm^-1 counted as 60): 611.2 J/(mol K)
Rotational constants (GHz): 0.591, 0.261, 0.197

O=S(=O)(N[C@@H]1CCC[C@@H]1F)c1ccccn1, C10H13FN2O2S:

29
O=S(=O)(N[C@@H]1CCC[C@@H]1F)c1ccccn1 C10H13FN2O2S
O -0.943 -1.902 2.822
S -1.127 -0.951 1.780
O -2.309 -0.155 1.683
N 0.138 0.059 1.833
C 0.184 1.224 0.966
C 0.592 1.019 -0.495
C 0.927 2.442 -0.958
C 1.415 3.186 0.311
C 1.223 2.216 1.464
F 2.413 1.504 1.668
C -0.986 -1.830 0.235
C -2.092 -1.966 -0.591
C -1.921 -2.675 -1.774
C -0.669 -3.196 -2.066
C 0.370 -2.993 -1.162
N 0.224 -2.319 -0.021
H 1.016 -0.433 1.940
H -0.794 1.704 1.017
H -0.193 0.553 -1.089
H 1.471 0.375 -0.530
H 0.034 2.925 -1.350
H 1.671 2.448 -1.750
H 0.838 4.093 0.487
H 2.464 3.470 0.259
H 0.969 2.672 2.418
H -3.035 -1.523 -0.307
H -2.749 -2.813 -2.454
H -0.491 -3.750 -2.976
H 1.359 -3.383 -1.361

Harmonic vibrations (cm^-1): 24, 37, 53, 55, 103, 131, 160, 191, 212, 276, 296, 316, 362, 404, 415, 422, 480, 542, 563, 588, 618, 627, 639, 740, 754, 756, 784, 791, 859, 899, 913, 921, 931, 960, 988, 999, 1009, 1020, 1043, 1062, 1072, 1108, 1140, 1155, 1163, 1165, 1196, 1216, 1220, 1268, 1281, 1289, 1304, 1315, 1317, 1349, 1355, 1368, 1384, 1407, 1462, 1472, 1481, 1490, 1496, 1517, 1616, 1627, 3061, 3064, 3076, 3080, 3110, 3118, 3121, 3134, 3184, 3198, 3215, 3227, 3566
Zero-point energy: 606 kJ/mol
Entropy at 298.15 K (vibrations below 60 cm^-1 counted as 60): 506.3 J/(mol K)
Rotational constants (GHz): 0.752, 0.356, 0.298

OCCC[C@@H](F)CO, C5H11FO2:

19
OCCC[C@@H](F)CO C5H11FO2
O -0.021 -2.139 2.257
C 1.165 -1.550 1.740
C 0.911 -0.214 1.069
C -0.047 -0.330 -0.107
C -0.355 1.001 -0.745
F 0.840 1.569 -1.219
C -1.287 0.904 -1.927
O -1.553 2.169 -2.493
H -0.322 -1.604 2.994
H 1.550 -2.267 1.015
H 1.914 -1.441 2.528
H 0.508 0.488 1.806
H 1.864 0.199 0.731
H -0.984 -0.778 0.228
H 0.375 -0.995 -0.864
H -0.754 1.711 -0.017
H -0.854 0.222 -2.666
H -2.243 0.497 -1.602
H -0.707 2.558 -2.729

Harmonic vibrations (cm^-1): 51, 76, 115, 143, 166, 253, 272, 289, 372, 394, 472, 476, 592, 763, 859, 896, 912, 986, 1051, 1094, 1101, 1104, 1120, 1140, 1190, 1237, 1250, 1288, 1328, 1356, 1384, 1392, 1404, 1420, 1424, 1449, 1480, 1496, 1503, 1517, 3018, 3020, 3031, 3038, 3063, 3078, 3094, 3100, 3112, 3832, 3841
Zero-point energy: 431 kJ/mol
Entropy at 298.15 K (vibrations below 60 cm^-1 counted as 60): 404.1 J/(mol K)
Rotational constants (GHz): 5.074, 0.788, 0.713

C#CCCO/C(=N\O)c1cnsn1, C7H7N3O2S:

20
C#CCCO/C(=N\O)c1cnsn1 C7H7N3O2S
C -0.826 -2.349 -0.034
C 0.150 -1.909 -0.588
C 1.349 -1.363 -1.220
C 1.850 -0.091 -0.550
O 1.014 1.030 -0.854
C -0.193 1.132 -0.278
N -1.228 1.524 -0.924
O -0.958 1.691 -2.279
C -0.397 0.916 1.162
C -1.668 0.699 1.769
N -1.610 0.542 3.075
S -0.041 0.660 3.499
N 0.603 0.917 2.027
H -1.688 -2.739 0.448
H 2.146 -2.107 -1.171
H 1.154 -1.156 -2.273
H 1.945 -0.218 0.525
H 2.816 0.183 -0.965
H -1.809 1.981 -2.614
H -2.609 0.658 1.244

Harmonic vibrations (cm^-1): 22, 48, 58, 75, 126, 155, 177, 247, 311, 331, 345, 376, 386, 428, 496, 529, 551, 640, 648, 658, 706, 727, 754, 806, 840, 856, 902, 909, 946, 1026, 1036, 1085, 1091, 1167, 1247, 1262, 1312, 1363, 1373, 1391, 1413, 1443, 1468, 1518, 1547, 1686, 2177, 3049, 3091, 3102, 3154, 3245, 3460, 3837
Zero-point energy: 368 kJ/mol
Entropy at 298.15 K (vibrations below 60 cm^-1 counted as 60): 469.9 J/(mol K)
Rotational constants (GHz): 1.029, 0.551, 0.485

O=[N+]([O-])[C@@H]1CCC[C@@H]2SCCC[C@@H]21, C9H15NO2S:

28
O=[N+]([O-])[C@@H]1CCC[C@@H]2SCCC[C@@H]21 C9H15NO2S
O -0.107 3.028 -1.780
N 0.744 2.431 -1.138
O 1.930 2.382 -1.423
C 0.258 1.671 0.068
C 1.400 1.280 0.984
C 0.832 0.547 2.197
C -0.000 -0.663 1.779
C -1.112 -0.246 0.820
S -2.219 -1.609 0.369
C -1.156 -2.484 -0.802
C -0.654 -1.575 -1.911
C 0.202 -0.433 -1.373
C -0.577 0.480 -0.424
H -0.408 2.376 0.567
H 2.103 0.643 0.449
H 1.947 2.171 1.288
H 1.644 0.239 2.854
H 0.202 1.232 2.772
H 0.644 -1.406 1.304
H -0.446 -1.142 2.650
H -1.775 0.445 1.350
H -1.778 -3.285 -1.200
H -0.323 -2.946 -0.271
H -1.507 -1.169 -2.457
H -0.063 -2.163 -2.616
H 1.080 -0.847 -0.873
H 0.574 0.159 -2.211
H -1.432 0.883 -0.970

Harmonic vibrations (cm^-1): 50, 89, 133, 148, 163, 224, 285, 290, 320, 324, 338, 381, 428, 484, 502, 542, 590, 688, 703, 744, 792, 806, 844, 860, 884, 909, 932, 942, 958, 990, 1015, 1039, 1057, 1084, 1108, 1119, 1151, 1165, 1194, 1216, 1230, 1270, 1279, 1290, 1315, 1321, 1330, 1338, 1350, 1370, 1381, 1384, 1392, 1394, 1409, 1424, 1475, 1485, 1490, 1498, 1504, 1512, 1605, 3025, 3026, 3033, 3038, 3044, 3049, 3060, 3069, 3079, 3080, 3090, 3091, 3100, 3108, 3119
Zero-point energy: 631 kJ/mol
Entropy at 298.15 K (vibrations below 60 cm^-1 counted as 60): 443.3 J/(mol K)
Rotational constants (GHz): 1.137, 0.542, 0.441

CO[C@@H]1[C@@H]2CCO[C@]12F, C6H9FO2:

18
CO[C@@H]1[C@@H]2CCO[C@]12F C6H9FO2
C -1.670 1.647 -0.558
O -0.959 0.997 0.485
C -1.033 -0.379 0.358
C 0.158 -1.211 0.831
C 1.480 -0.501 1.006
C 1.710 0.197 -0.346
O 0.810 -0.397 -1.297
C -0.162 -1.093 -0.617
F -0.652 -2.102 -1.362
H -1.265 1.365 -1.531
H -1.552 2.715 -0.404
H -2.731 1.391 -0.520
H -2.008 -0.820 0.545
H -0.056 -2.110 1.387
H 2.254 -1.240 1.205
H 1.473 0.221 1.820
H 2.719 0.063 -0.730
H 1.484 1.258 -0.274

Harmonic vibrations (cm^-1): 95, 132, 158, 175, 214, 250, 385, 398, 520, 593, 655, 717, 764, 852, 854, 944, 966, 990, 1033, 1051, 1090, 1116, 1124, 1182, 1190, 1217, 1247, 1258, 1266, 1283, 1325, 1342, 1410, 1471, 1494, 1502, 1510, 1516, 1532, 3016, 3071, 3080, 3086, 3110, 3116, 3136, 3149, 3207
Zero-point energy: 388 kJ/mol
Entropy at 298.15 K (vibrations below 60 cm^-1 counted as 60): 375.0 J/(mol K)
Rotational constants (GHz): 2.131, 1.698, 1.365